Electron affinities of radicals, computed (gas phase, 298.15 K, ±1.9 kJ/mol)

| radical | anion | electron affinity (kJ/mol) |
| --- | --- | --- |
| C=C(C)C=C([O])CC | C=C(C)C=C([O-])CC | 180 |
| CC=N[CH]C=O | CC=N[CH-]C=O | 180 |
| COC(=O)[CH]N=C=O | COC(=O)[CH-]N=C=O | 180 |